Vibrations (computed, isolated molecules, harmonic)

**COC(=O)/C=C/CCF, C6H9FO2**

Harmonic vibrations (cm^-1): 40, 79, 87, 106, 153, 170, 220, 292, 307, 342, 445, 518, 720, 733, 805, 875, 937, 996, 1020, 1062, 1070, 1086, 1141, 1186, 1210, 1226, 1254, 1292, 1318, 1333, 1367, 1434, 1479, 1494, 1496, 1508, 1527, 1715, 1782, 3046, 3059, 3066, 3098, 3122, 3148, 3156, 3181, 3197
Zero-point energy: 382 kJ/mol
Entropy at 298.15 K (vibrations below 60 cm^-1 counted as 60): 418.3 J/(mol K)
Rotational constants (GHz): 6.743, 0.496, 0.480

**COC(CO)(OC)C1CCC1, C8H16O3**

Harmonic vibrations (cm^-1): 75, 93, 108, 123, 134, 163, 195, 217, 229, 255, 284, 343, 368, 390, 443, 479, 556, 622, 658, 732, 791, 854, 901, 932, 945, 969, 1000, 1038, 1064, 1083, 1104, 1114, 1155, 1180, 1185, 1198, 1207, 1212, 1224, 1238, 1256, 1264, 1264, 1274, 1289, 1299, 1384, 1405, 1434, 1469, 1479, 1483, 1491, 1504, 1506, 1515, 1518, 1521, 1524, 3028, 3032, 3042, 3065, 3067, 3074, 3086, 3102, 3104, 3118, 3122, 3129, 3139, 3140, 3141, 3815
Zero-point energy: 628 kJ/mol
Entropy at 298.15 K (vibrations below 60 cm^-1 counted as 60): 453.2 J/(mol K)
Rotational constants (GHz): 1.318, 0.921, 0.820

**C=C(C)/C=C\C=C/c1ccncc1, C12H13N**

Harmonic vibrations (cm^-1): 31, 48, 59, 111, 128, 182, 211, 230, 292, 351, 382, 393, 419, 484, 501, 589, 626, 674, 692, 748, 764, 782, 808, 821, 850, 874, 890, 924, 979, 982, 994, 1004, 1008, 1019, 1028, 1063, 1087, 1091, 1110, 1211, 1227, 1243, 1261, 1277, 1292, 1361, 1397, 1413, 1440, 1447, 1478, 1489, 1502, 1530, 1590, 1628, 1647, 1670, 1686, 3033, 3095, 3132, 3142, 3147, 3155, 3171, 3171, 3173, 3178, 3192, 3206, 3240
Zero-point energy: 569 kJ/mol
Entropy at 298.15 K (vibrations below 60 cm^-1 counted as 60): 461.0 J/(mol K)
Rotational constants (GHz): 2.579, 0.308, 0.293

**C=C(C)/C=C\C=C\c1ccncc1, C12H13N**

Harmonic vibrations (cm^-1): 22, 45, 61, 96, 140, 192, 245, 273, 303, 314, 354, 384, 438, 455, 510, 566, 603, 677, 703, 716, 748, 803, 808, 832, 872, 873, 891, 912, 969, 981, 988, 1003, 1007, 1016, 1033, 1069, 1089, 1108, 1124, 1221, 1243, 1266, 1271, 1311, 1337, 1354, 1365, 1406, 1437, 1444, 1476, 1496, 1514, 1530, 1594, 1623, 1643, 1666, 1670, 3035, 3102, 3128, 3137, 3145, 3148, 3159, 3171, 3173, 3190, 3198, 3232, 3240
Zero-point energy: 569 kJ/mol
Entropy at 298.15 K (vibrations below 60 cm^-1 counted as 60): 460.6 J/(mol K)
Rotational constants (GHz): 2.482, 0.293, 0.263

**CO/C(=C\c1ccc(OC)cc1)C1CC1, C13H16O2**

Harmonic vibrations (cm^-1): 23, 44, 63, 84, 101, 103, 167, 187, 206, 222, 248, 280, 312, 335, 391, 423, 431, 488, 513, 542, 580, 642, 670, 734, 774, 786, 813, 823, 828, 846, 858, 867, 936, 954, 960, 977, 1031, 1055, 1071, 1084, 1090, 1116, 1138, 1139, 1177, 1178, 1183, 1199, 1206, 1213, 1229, 1233, 1257, 1289, 1331, 1339, 1370, 1419, 1451, 1470, 1480, 1487, 1505, 1506, 1511, 1515, 1518, 1551, 1619, 1660, 1710, 3020, 3035, 3087, 3109, 3139, 3144, 3148, 3156, 3158, 3171, 3190, 3204, 3212, 3233, 3244, 3250
Zero-point energy: 688 kJ/mol
Entropy at 298.15 K (vibrations below 60 cm^-1 counted as 60): 510.9 J/(mol K)
Rotational constants (GHz): 1.581, 0.255, 0.225